**Conformers, calculated (gas phase, atoms numbered as in the SMILES, hydrogens last, ±0.4 kJ/mol)**

C=C[C@H]1C(=O)NC(=O)[C@@H]1C

conformer: shape | ΔE (kJ/mol)
1: C1-C2-C3-C4 -135° | 0.00
2: C1-C2-C3-C4 123° | 1.12
3: C1-C2-C3-C4 2° | 4.45

C=C[C@H]1C(=O)NC(=O)[C@H]1C#CC

1: C1-C2-C3-C4 118° | 0.00
2: C1-C2-C3-C4 -154° | 4.67
3: C1-C2-C3-C4 -93° | 6.48